Bond lengths and angles of CO[C@H]1[C@H](C(N)=O)NC[C@]2(B(O)O)CCS[C@H]12, computed (gas phase, atoms numbered as in the SMILES, hydrogens last)

bond,length (Å)
C1-O2,1.422
O2-C3,1.424
C3-C4,1.530
C4-C5,1.528
C5-N6,1.351
C5=O7,1.217
C4-N8,1.443
N8-C9,1.448
C9-C10,1.535
C10-B11,1.596
B11-O12,1.364
B11-O13,1.360
C10-C14,1.542
C14-C15,1.528
C15-S16,1.834
S16-C17,1.827
C17-C3,1.535
C17-C10,1.543

angle,value (degrees)
C1-O2-C3,113.7
O2-C3-C4,111.6
O2-C3-C17,107.9
C4-C3-C17,108.7
C3-C4-C5,116.4
C3-C4-N8,106.0
C5-C4-N8,108.7
C4-C5-N6,115.6
C4-C5-O7,121.1
N6-C5-O7,123.2
C4-N8-C9,111.3
N8-C9-C10,110.1
C9-C10-B11,109.3
C9-C10-C14,111.5